Isomers of C6H7F2NS, computed (gas phase, 298.15 K, from a machine-learned potential, ±0.2 kcal/mol)

isomer: ΔH relative to the lowest isomer listed (kcal/mol)
N#C[C@@H]1SCC[C@H]1C(F)F: 0.2
N#C[C@@H]1SCC[C@@H]1C(F)F: 0.0